## Electron affinities of radicals (computed, isolated molecules, 298.15 K, from a machine-learned potential, ±3 kJ/mol)

radical	anion	electron affinity (kJ/mol)
CC(c1nc(N[NH])no1)C1CCC(Sc2cc[nH]n2)C1	CC(c1nc(N[NH-])no1)C1CCC(Sc2cc[nH]n2)C1	110.6
CC(c1nc([N]N)no1)C1CCC(Sc2cc[nH]n2)C1	CC(c1nc([N-]N)no1)C1CCC(Sc2cc[nH]n2)C1	208.7
CC(c1nc(OC[CH]C=O)n[nH]1)c1ncnc2ncnnc12	CC(c1nc(OC[CH-]C=O)n[nH]1)c1ncnc2ncnnc12	226.0
CC(c1nccc(C(=O)O)n1)c1snc2c1CC([CH]C=O)CC2	CC(c1nccc(C(=O)O)n1)c1snc2c1CC([CH-]C=O)CC2	240.4
CC(c1nccc(CN)c1C[N]C#N)C(F)Br	CC(c1nccc(CN)c1C[N-]C#N)C(F)Br	291.6
CC(c1nc(NN)no1)C1CCC(SC2=N[N]C=C2)C1	CC(c1nc(NN)no1)C1CCC(Sc2cc[n-]n2)C1	314.8
CC(C1=NC(OCCC=O)=N[N]1)c1ncnc2ncnnc12	CC(c1nc(OCCC=O)n[n-]1)c1ncnc2ncnnc12	331.5
CC(c1nc(C([NH])=O)no1)c1nonc1C(F)(F)F	CC(c1nc(C([NH-])=O)no1)c1nonc1C(F)(F)F	339.1
CC(c1nccc(C([O])=O)n1)c1snc2c1CC(CC=O)CC2	CC(c1nccc(C(=O)[O-])n1)c1snc2c1CC(CC=O)CC2	416.5
CC(c1nc(Cl)c([N+](=O)[O-])o1)c1c(C([O])=O)ccc2snnc12	CC(c1nc(Cl)c([N+](=O)[O-])o1)c1c(C(=O)[O-])ccc2snnc12	431.5